Proton affinities, calculated (gas phase, 298.15 K, machine-learned potential, ±0.5 kcal/mol)

CSc1cccc(S)n1

ion formed: atom; proton affinity (kcal/mol)
CSc1cccc(S)[nH+]1: N; 221.4
C[SH+]c1cccc(S)n1: S; 198.5
CSc1cccc([SH2+])n1: S; 188.8

CC(=O)Oc1cc(C=O)n[nH]1

CC(=O)Oc1cc(C=O)[nH+][nH]1: N; 212.6
CC(=O)Oc1cc(C=[OH+])n[nH]1: O; 203.4
CC(=[OH+])Oc1cc(C=O)n[nH]1: O; 183.2

CSC1CCC(C(=O)c2nnc3c(Br)cnnc3n2)C(F)N1

CSC1CCC(C(=O)c2nnc3c(Br)cnnc3n2)C(F)[NH2+]1: N; 220.8
CSC1CCC(C(=O)c2nnc3c(Br)cn[nH+]c3n2)C(F)N1: N; 212.2
CSC1CCC(C(=O)c2nc3nncc(Br)c3n[nH+]2)C(F)N1: N; 208.4
CSC1CCC(C(=O)c2nnc3c(Br)c[nH+]nc3n2)C(F)N1: N; 206.6
C[SH+]C1CCC(C(=O)c2nnc3c(Br)cnnc3n2)C(F)N1: S; 206.0
CSC1CCC(C(=O)c2nnc3c(Br)cnnc3[nH+]2)C(F)N1: N; 205.1
CSC1CCC(C(=O)c2n[nH+]c3c(Br)cnnc3n2)C(F)N1: N; 199.8
CSC1CCC(C(=[OH+])c2nnc3c(Br)cnnc3n2)C(F)N1: O; 199.1

ON1CCNCC1

ON1CC[NH2+]CC1: N; 224.0